# Bonds broken and formed (computed, gas phase, 298.15 K, bond dissociation enthalpies in kJ/mol, ±1.9 kJ/mol)

O=CNCC(=O)O + O -> O=CNO + CC(=O)O
Broken: N-C in O=CNCC(=O)O 389.9, O-H in O 496.4
Formed: N-O in O=CNO 295.7, C-H in CC(=O)O 412.6
ΔH = 886.3 - 708.3 = 178.0 kJ/mol